Computed vibrations (isolated molecules, harmonic)

FC[C@H]1CCC=C1c1ccncc1, C11H12FN:

Vibrational wavenumbers, cm⁻¹: 26, 65, 103, 116, 167, 199, 250, 294, 320, 384, 397, 478, 506, 616, 662, 676, 686, 750, 804, 832, 862, 873, 881, 913, 945, 981, 988, 1005, 1007, 1017, 1038, 1058, 1090, 1107, 1112, 1117, 1199, 1224, 1242, 1245, 1266, 1276, 1300, 1318, 1337, 1347, 1364, 1380, 1423, 1444, 1490, 1506, 1519, 1532, 1594, 1642, 1673, 3026, 3047, 3061, 3071, 3087, 3107, 3121, 3171, 3173, 3193, 3201, 3202
Zero-point energy: 5.648 eV
Entropy at 298.15 K (vibrations below 60 cm^-1 counted as 60): 438.0 J/(mol K)
Rotational constants (GHz): 1.468, 0.502, 0.407

Fc1ccc(C2=CCC[C@H]2S)cc1, C11H11FS:

Vibrational wavenumbers, cm⁻¹: 23, 63, 112, 131, 174, 211, 240, 280, 339, 345, 378, 420, 456, 502, 581, 596, 640, 651, 725, 746, 813, 824, 830, 851, 861, 884, 892, 947, 958, 976, 995, 1008, 1033, 1050, 1089, 1118, 1172, 1182, 1219, 1248, 1269, 1273, 1288, 1319, 1324, 1335, 1341, 1370, 1444, 1484, 1500, 1553, 1633, 1656, 1670, 2699, 3031, 3057, 3088, 3090, 3113, 3194, 3195, 3202, 3216, 3217
Zero-point energy: 5.153 eV
Entropy at 298.15 K (vibrations below 60 cm^-1 counted as 60): 446.2 J/(mol K)
Rotational constants (GHz): 1.597, 0.377, 0.329

Fc1ccc([C@H]2CCC=C2C(F)(F)F)cc1, C12H10F4:

Vibrational wavenumbers, cm⁻¹: 23, 29, 52, 98, 124, 158, 194, 233, 270, 306, 341, 404, 411, 423, 442, 472, 534, 544, 587, 642, 666, 675, 734, 740, 776, 830, 831, 852, 854, 882, 903, 935, 956, 976, 978, 1034, 1037, 1049, 1086, 1114, 1168, 1173, 1178, 1199, 1212, 1231, 1266, 1271, 1282, 1310, 1322, 1327, 1350, 1363, 1396, 1453, 1487, 1504, 1551, 1644, 1658, 1710, 3036, 3059, 3070, 3094, 3124, 3179, 3184, 3215, 3215, 3215
Zero-point energy: 5.309 eV
Entropy at 298.15 K (vibrations below 60 cm^-1 counted as 60): 483.6 J/(mol K)
Rotational constants (GHz): 0.890, 0.332, 0.292

Fc1ccc([C@H]2CCC=C2C2CCC2)cc1, C15H17F:

Vibrational wavenumbers, cm⁻¹: 20, 42, 44, 100, 112, 133, 155, 212, 230, 280, 316, 357, 411, 423, 449, 470, 512, 545, 624, 642, 674, 708, 740, 771, 792, 821, 831, 837, 845, 853, 874, 910, 928, 939, 949, 957, 960, 975, 979, 1015, 1034, 1044, 1054, 1066, 1111, 1133, 1164, 1175, 1178, 1201, 1221, 1238, 1249, 1255, 1261, 1263, 1272, 1275, 1281, 1286, 1306, 1320, 1328, 1347, 1362, 1406, 1450, 1482, 1488, 1490, 1507, 1517, 1549, 1642, 1657, 1698, 3023, 3029, 3035, 3056, 3058, 3062, 3069, 3077, 3113, 3115, 3120, 3134, 3177, 3183, 3188, 3213, 3213
Zero-point energy: 7.663 eV
Entropy at 298.15 K (vibrations below 60 cm^-1 counted as 60): 494.6 J/(mol K)
Rotational constants (GHz): 0.834, 0.315, 0.271

N#CC1=CCC[C@H]1CC(=O)O, C8H9NO2:

Vibrational wavenumbers, cm⁻¹: 40, 68, 91, 106, 151, 184, 289, 330, 366, 459, 509, 533, 558, 604, 631, 660, 671, 826, 850, 867, 897, 932, 947, 979, 1026, 1077, 1130, 1160, 1169, 1188, 1242, 1251, 1272, 1299, 1329, 1338, 1349, 1378, 1434, 1467, 1488, 1506, 1665, 1814, 2271, 3034, 3038, 3047, 3049, 3094, 3095, 3138, 3213, 3771
Zero-point energy: 4.332 eV
Entropy at 298.15 K (vibrations below 60 cm^-1 counted as 60): 425.0 J/(mol K)
Rotational constants (GHz): 1.617, 0.763, 0.556